Calculated proton affinities (isolated molecules, 298.15 K, machine-learned potential, ±0.5 kcal/mol)

CCc1ccc2ccc(NC(C)=O)cc2n1

ion formed	atom	proton affinity (kcal/mol)
CCc1ccc2ccc(NC(C)=O)cc2[nH+]1	N	237.9
CCc1ccc2ccc(NC(C)=[OH+])cc2n1	O	217.0

OB(O)C1CCC1 (dihydroxyborylcyclobutane)

ion formed	atom	proton affinity (kcal/mol)
OB([OH2+])C1CCC1	O	184.3